# Computed tautomeric equilibria (isolated molecules, 298.15 K, from a machine-learned potential, ±0.02 eV)

tautomer A: tautomer B, ΔH (A to B) (eV), ΔG (A to B) (eV), B at equilibrium (%)
CC(C)C1CC(S(C)(=O)=O)=C(O)O1: CC(C)C1CC(S(C)(=O)=O)C(=O)O1, -0.654, -0.663, >99
CC(C)C1CC(=[N+]([O-])O)OC1=O: CC(C)C1CC([N+](=O)[O-])OC1=O, -0.691, -0.687, >99
CC(C)c1cc([NH+]([O-])O)oc1O: CC(C)C1CC([N+](=O)[O-])OC1=O, -2.118, -2.055, >99
CC(C)C1=C(O)OC(=[N+]([O-])O)C1: CC(C)C1CC([N+](=O)[O-])OC1=O, -1.638, -1.583, >99
CC(C)C1C=C([NH+]([O-])O)OC1=O: CC(C)C1CC([N+](=O)[O-])OC1=O, -1.659, -1.637, >99
CC(C)C1CC(c2ccccc2)=C(O)O1: CC(C)C1CC(c2ccccc2)C(=O)O1, -0.816, -0.807, >99